# Tautomeric equilibria (computed, isolated molecules, 298.15 K, from a machine-learned potential, ±0.6 kcal/mol)

tautomer A: tautomer B | ΔH (A to B) (kcal/mol) | ΔG (A to B) (kcal/mol)
- O=C1CC(c2ccccc2)CCN1: OC1=CC(c2ccccc2)CCN1 | 21.1 | 20.8
- O=C1CC(c2ccccc2)CCN1: OC1=NCCC(c2ccccc2)C1 | 9.5 | 9.3
- O=C1CC(c2ccccc2)CCN1C1CC1: OC1=CC(c2ccccc2)CCN1C1CC1 | 21.5 | 21.8